Calculated bond dissociation enthalpy by substituent (isolated molecules, 298.15 K, ±0.5 kcal/mol)

| substituent | molecule | product | bond dissociation enthalpy (kcal/mol) |
| --- | --- | --- | --- |
| dimethylamino | COCC(O)(C#N)CN(C)C | COC[C](O)CN(C)C + [C]#N | 110.6 |
| cyanomethyl | COCC(O)(C#N)CCC#N | COC[C](O)CCC#N + [C]#N | 111.2 |
| aminomethyl | COCC(O)(C#N)CCN | COC[C](O)CCN + [C]#N | 111.9 |
| trimethylsilyl | COCC(O)(C#N)C[Si](C)(C)C | COC[C](O)C[Si](C)(C)C + [C]#N | 112.2 |
| H | COCC(C)(O)C#N | COC[C](C)O + [C]#N | 112.3 |
| vinyl | C=CCC(O)(C#N)COC | C=CC[C](O)COC + [C]#N | 113.0 |